Calculated vibrations (gas phase, harmonic)

NC[C@@H]1[C@@H]2NCC[C@@H]2NC[C@@H]1OC(F)(F)F, C9H16F3N3O:

Harmonic vibrations (cm^-1): 36, 53, 64, 79, 102, 152, 169, 189, 213, 231, 290, 308, 330, 349, 402, 433, 455, 489, 526, 582, 600, 639, 664, 671, 725, 743, 788, 837, 849, 886, 894, 914, 921, 937, 956, 966, 992, 1012, 1034, 1048, 1070, 1082, 1120, 1123, 1143, 1166, 1174, 1175, 1216, 1231, 1244, 1262, 1283, 1287, 1298, 1302, 1322, 1332, 1347, 1357, 1364, 1378, 1395, 1401, 1416, 1430, 1439, 1480, 1495, 1499, 1504, 1511, 1518, 1662, 2942, 2960, 3024, 3034, 3037, 3050, 3063, 3077, 3082, 3103, 3109, 3122, 3494, 3515, 3552, 3582
Zero-point energy: 707.6 kJ/mol
Entropy at 298.15 K (vibrations below 60 cm^-1 counted as 60): 506.4 J/(mol K)
Rotational constants (GHz): 0.777, 0.396, 0.333

NC[C@@H]1[C@@H](S(N)(=O)=O)C[C@H](NN)N1CCO, C7H19N5O3S:

Harmonic vibrations (cm^-1): 33, 52, 62, 90, 111, 126, 144, 186, 203, 212, 235, 244, 256, 268, 292, 313, 329, 346, 382, 395, 440, 464, 488, 498, 531, 548, 557, 620, 670, 688, 742, 750, 838, 859, 880, 881, 895, 922, 937, 954, 958, 1008, 1037, 1053, 1066, 1080, 1098, 1120, 1121, 1142, 1171, 1181, 1185, 1196, 1214, 1229, 1248, 1263, 1280, 1314, 1318, 1320, 1333, 1354, 1373, 1394, 1404, 1414, 1420, 1425, 1430, 1460, 1480, 1496, 1497, 1511, 1546, 1582, 1638, 1650, 2960, 2986, 2991, 3000, 3009, 3057, 3060, 3079, 3081, 3109, 3140, 3444, 3505, 3512, 3554, 3567, 3599, 3613, 3682
Zero-point energy: 791.9 kJ/mol
Entropy at 298.15 K (vibrations below 60 cm^-1 counted as 60): 546.4 J/(mol K)
Rotational constants (GHz): 0.819, 0.312, 0.284

NC[C@@H]1[C@H](S(N)(=O)=O)C[C@H](NN)N1CCO, C7H19N5O3S:

Harmonic vibrations (cm^-1): 44, 58, 65, 107, 128, 143, 177, 190, 200, 229, 250, 255, 268, 285, 296, 299, 335, 364, 380, 413, 441, 472, 494, 513, 532, 544, 620, 660, 678, 758, 787, 811, 826, 877, 880, 887, 901, 935, 955, 975, 986, 1014, 1038, 1063, 1086, 1099, 1119, 1132, 1135, 1164, 1168, 1184, 1191, 1205, 1234, 1246, 1263, 1269, 1298, 1318, 1327, 1336, 1345, 1355, 1379, 1382, 1388, 1402, 1406, 1416, 1435, 1485, 1493, 1498, 1514, 1515, 1521, 1574, 1636, 1680, 2916, 2968, 2982, 3009, 3037, 3065, 3073, 3080, 3084, 3113, 3135, 3276, 3466, 3478, 3499, 3504, 3560, 3583, 3589
Zero-point energy: 794.0 kJ/mol
Entropy at 298.15 K (vibrations below 60 cm^-1 counted as 60): 535.1 J/(mol K)
Rotational constants (GHz): 0.729, 0.397, 0.310